Bond lengths and angles (computed, isolated molecules, atoms numbered as in the SMILES, hydrogens last):

C/C(COc1ccccc1)=N\O

bond,length (Å)
C1-C2,1.494
C2-C3,1.502
C3-O4,1.418
O4-C5,1.368
C5:C6,1.395
C6:C7,1.385
C7:C8,1.394
C8:C9,1.386
C9:C10,1.395
C2=N11,1.277
N11-O12,1.403
C10:C5,1.392
C1-H13,1.086
C1-H14,1.088
C1-H15,1.089
C3-H16,1.090
C3-H17,1.089
C6-H18,1.080
C7-H19,1.081
C8-H20,1.080
C9-H21,1.081
C10-H22,1.079
O12-H23,0.959

angle,value (degrees)
C1-C2-C3,119.8
C1-C2-N11,124.8
C3-C2-N11,115.4
C2-C3-O4,112.2
C3-O4-C5,117.9
O4-C5-C6,115.1
O4-C5-C10,124.6
C6-C5-C10,120.3
C5-C6-C7,119.9
C6-C7-C8,120.4
C7-C8-C9,119.2
C8-C9-C10,121.1
C9-C10-C5,119.1
C2-N11-O12,111.0

C/C(Cl)=N/O

bond,length (Å)
C1-C2,1.488
C2-Cl3,1.730
C2=N4,1.270
N4-O5,1.389
C1-H6,1.088
C1-H7,1.086
C1-H8,1.088
O5-H9,0.960

angle,value (degrees)
C1-C2-Cl3,116.4
C1-C2-N4,120.6
Cl3-C2-N4,123.0
C2-N4-O5,113.5

C/C(F)=N/O

bond,length (Å)
C1-C2,1.480
C2-F3,1.334
C2=N4,1.266
N4-O5,1.398
C1-H6,1.089
C1-H7,1.084
C1-H8,1.089
O5-H9,0.959

angle,value (degrees)
C1-C2-F3,114.7
C1-C2-N4,123.1
F3-C2-N4,122.1
C2-N4-O5,111.8

C/C(N)=N/O

bond,length (Å)
C1-C2,1.490
C2-N3,1.372
C2=N4,1.284
N4-O5,1.424
C1-H6,1.085
C1-H7,1.089
C1-H8,1.090
N3-H9,1.005
N3-H10,1.003
O5-H11,0.958

angle,value (degrees)
C1-C2-N3,117.9
C1-C2-N4,117.9
N3-C2-N4,124.1
C2-N4-O5,109.0

C/C(N)=N\O

bond,length (Å)
C1-C2,1.494
C2-N3,1.389
C2=N4,1.280
N4-O5,1.418
C1-H6,1.088
C1-H7,1.087
C1-H8,1.088
N3-H9,1.007
N3-H10,1.008
O5-H11,0.958

angle,value (degrees)
C1-C2-N3,117.7
C1-C2-N4,124.7
N3-C2-N4,117.6
C2-N4-O5,109.8

C/C(S)=N/O

bond,length (Å)
C1-C2,1.494
C2-S3,1.754
C2=N4,1.279
N4-O5,1.405
C1-H6,1.086
C1-H7,1.089
C1-H8,1.089
S3-H9,1.337
O5-H10,0.959

angle,value (degrees)
C1-C2-S3,115.6
C1-C2-N4,117.7
S3-C2-N4,126.7
C2-N4-O5,112.4